# Computed reaction energies (isolated molecules, 298.15 K, ±0.7 kcal/mol)

| reaction | type | heat of reaction (kcal/mol) |
| --- | --- | --- |
| C=Cc1ccncc1[N+](=O)[O-] → C#Cc1ccncc1[N+](=O)[O-] + hydrogen, [H][H] | reverse of the hydrogenation of the C#C bond to C=C | 43.2 |
| C#Cc1ccncc1N + 2 water, O → C#Cc1ccncc1[N+](=O)[O-] + 3 hydrogen, [H][H] | reverse of the reduction of the nitro group with hydrogen | 118.0 |
| acetylene, C#C + Cc1ccncc1[N+](=O)[O-] → C#Cc1ccncc1[N+](=O)[O-] + methane, C | reverse of the exchange of groups with methane | -3.3 |
| C#Cc1c(Cl)cncc1[N+](=O)[O-] + hydrogen chloride, Cl → C#Cc1ccncc1[N+](=O)[O-] + chlorine, ClCl | reverse of the chlorination of the aromatic ring | 26.2 |
| C#Cc1cnccc1-c1ccccc1[N+](=O)[O-] + water, O → C#Cc1cnccc1-c1ccccc1 + nitric acid, O[N+](=O)[O-] | reverse of the nitration of the aromatic ring with nitric acid | 27.0 |
| C=Cc1cnccc1-c1ccccc1 → C#Cc1cnccc1-c1ccccc1 + hydrogen, [H][H] | reverse of the hydrogenation of the C#C bond to C=C | 40.8 |
| acetylene, C#C + Cc1cnccc1-c1ccccc1 → C#Cc1cnccc1-c1ccccc1 + methane, C | reverse of the exchange of groups with methane | -8.5 |
| C#Cc1cnc(Cl)cc1-c1ccccc1 + hydrogen chloride, Cl → C#Cc1cnccc1-c1ccccc1 + chlorine, ClCl | reverse of the chlorination of the aromatic ring | 30.6 |